**Computed geometry and vibrations of C=C[C@@H](F)S/C=C\C(N)=O, C6H8FNOS (gas phase, Å, at the energy minimum)**

18
C6H8FNOS
H -0.05 -1.08 0.07
H 2.36 -2.29 2.33
N -3.63 1.52 -0.74
F 2.35 -1.00 -1.24
C -1.73 0.11 -0.29
C 2.27 -0.01 -0.28
C 2.31 -0.61 1.09
C -2.27 1.43 -0.68
H 2.36 -2.63 0.51
H -4.02 2.37 -1.10
H -2.41 -0.69 -0.06
O -1.54 2.38 -0.93
H 2.29 0.11 1.90
H 3.12 0.67 -0.43
C 2.34 -1.92 1.32
S 0.83 1.06 -0.57
H -4.20 0.70 -0.69
C -0.41 -0.11 -0.22

Frequencies (harmonic, cm-1): 43, 63, 88, 105, 132, 179, 222, 272, 323, 334, 358, 416, 518, 549, 564, 654, 679, 713, 752, 800, 813, 926, 950, 954, 963, 1006, 1019, 1092, 1138, 1210, 1275, 1316, 1321, 1351, 1430, 1450, 1627, 1628, 1689, 1739, 3066, 3161, 3176, 3185, 3194, 3258, 3610, 3748
Zero-point energy: 3.661 eV
Entropy at 298.15 K (vibrations below 60 cm^-1 counted as 60): 439.7 J/(mol K)
Rotational constants (GHz): 2.773, 0.548, 0.507